Calculated bonds broken and formed (gas phase, 298.15 K, bond dissociation enthalpies in kJ/mol, ±2 kJ/mol)

NCCC=CCF + S → FCC=CCS + CN: ΔH 25 kJ/mol
  broken: C-C in NCCC=CCF 286, S-H in S 380
  formed: C-S in FCC=CCS 253, C-H in CN 388

O=C(CC=CCCl)OO + Cl → O=C(CCl)OO + C=CCCl: ΔH 59 kJ/mol
  broken: C-C in O=C(CC=CCCl)OO 407, Cl-H in Cl 431
  formed: C-Cl in O=C(CCl)OO 312, C-H in C=CCCl 467